## Computed heats of reaction (isolated molecules, 298.15 K, ±0.6 kcal/mol)

reaction: heat of reaction (kcal/mol), ΔG (kcal/mol)
CC1OCOO1 + formamide (NC=O) -> NC(=O)C1OCOO1 + methane (C): -2.2, 0.1
NC(=O)C1(Cl)OCOO1 + hydrogen chloride (Cl) -> NC(=O)C1OCOO1 + chlorine (ClCl): 29.8, 29.0
ammonia (N) + O=C(O)C1OCOO1 -> NC(=O)C1OCOO1 + water (O): -4.4, -4.5
NC(=O)C1OOC(Cl)O1 + hydrogen chloride (Cl) -> NC(=O)C1OCOO1 + chlorine (ClCl): 32.6, 31.9
C=CCBC(=C)CCl + hydrogen chloride (Cl) -> C=CCBC(=C)C + chlorine (ClCl): 27.7, 26.9
ethylene (C=C) + C=C(C)BCC -> C=CCBC(=C)C + methane (C): -6.3, -5.2
C=C(C)BCCCO -> C=CCBC(=C)C + water (O): 7.5, -3.4
C=CCBC(C)CO -> C=CCBC(=C)C + water (O): 2.6, -9.3
C=C(C)BCCCBr -> C=CCBC(=C)C + hydrogen bromide (Br): 16.7, 5.4
C=C(C)BCC1CC=CCC1 -> C=CCBC(=C)C + 1,3-butadiene (C=CC=C): 39.2, 24.1
C=C(C)BCCCCl -> C=CCBC(=C)C + hydrogen chloride (Cl): 14.4, 3.7
ammonia (N) + O=C(O)c1ccon1 -> NC(=O)c1ccon1 + water (O): -5.5, -6.0
NC(=O)c1nocc1[N+](=O)[O-] + water (O) -> NC(=O)c1ccon1 + nitric acid (O[N+](=O)[O-]): 17.0, 15.5
NC(=O)c1cc([N+](=O)[O-])on1 + water (O) -> NC(=O)c1ccon1 + nitric acid (O[N+](=O)[O-]): 19.4, 18.2
NC(=O)c1nocc1Cl + hydrogen chloride (Cl) -> NC(=O)c1ccon1 + chlorine (ClCl): 21.6, 21.0
NC(=O)c1cc(Cl)on1 + hydrogen chloride (Cl) -> NC(=O)c1ccon1 + chlorine (ClCl): 25.4, 25.0
CSC1CCC(Cl)N1 + hydrogen chloride (Cl) -> CSC1CCCN1 + chlorine (ClCl): 36.5, 35.3
CS(=O)C1CCCN1 + water (O) -> CSC1CCCN1 + hydrogen peroxide (OO): 54.5, 52.5
CSC1NCCC1Cl + hydrogen chloride (Cl) -> CSC1CCCN1 + chlorine (ClCl): 31.6, 30.8
Nc1cc([N+](=O)[O-])[nH]n1 + water (O) -> Nc1cc[nH]n1 + nitric acid (O[N+](=O)[O-]): 27.1, 25.7
Nc1n[nH]cc1[N+](=O)[O-] + water (O) -> Nc1cc[nH]n1 + nitric acid (O[N+](=O)[O-]): 31.6, 29.9
Nc1cc(Cl)[nH]n1 + hydrogen chloride (Cl) -> Nc1cc[nH]n1 + chlorine (ClCl): 26.6, 26.3
Nc1n[nH]cc1Cl + hydrogen chloride (Cl) -> Nc1cc[nH]n1 + chlorine (ClCl): 26.6, 26.2
NC(=O)c1ncoc1Cl + hydrogen chloride (Cl) -> NC(=O)c1cocn1 + chlorine (ClCl): 23.9, 23.4
ammonia (N) + O=C(O)c1cocn1 -> NC(=O)c1cocn1 + water (O): -4.9, -5.3
NC(=O)c1coc([N+](=O)[O-])n1 + water (O) -> NC(=O)c1cocn1 + nitric acid (O[N+](=O)[O-]): 18.0, 16.8
Cc1cocn1 + formamide (NC=O) -> NC(=O)c1cocn1 + methane (C): -9.4, -6.9
NC(=O)c1ncoc1[N+](=O)[O-] + water (O) -> NC(=O)c1cocn1 + nitric acid (O[N+](=O)[O-]): 14.9, 13.6
NC(=O)c1coc(Cl)n1 + hydrogen chloride (Cl) -> NC(=O)c1cocn1 + chlorine (ClCl): 25.3, 24.8